# Calculated bond strengths of CP(C)c1cc(N)[nH]n1 (isolated molecules, 298.15 K, from a machine-learned potential, ±0.02 eV)

bond	radicals formed	bond dissociation enthalpy (eV)
C-P	methyl radical ([CH3]) + C[P]c1cc(N)[nH]n1	3.044
N-H	CP(C)c1cc([NH])[nH]n1 + hydrogen atom ([H])	3.635
N-H	CP(C)C1=N[N]C(N)=C1 + hydrogen atom ([H])	3.863
C-P	C[P]C + Nc1c[c]n[nH]1	3.904
C-H	[CH2]P(C)c1cc(N)[nH]n1 + hydrogen atom ([H])	4.246
C-N	CP(C)c1c[c][nH]n1 + amino radical ([NH2])	4.705
C-H	CP(C)c1[c]c(N)[nH]n1 + hydrogen atom ([H])	5.233